**Computed effects of one substituent (gas phase, 298.15 K, ±2 kJ/mol)**

Bond dissociation enthalpy:

{"substituent": "amino", "molecule": "NC(N)c1ccccc1", "product": "N[C](N)c1ccccc1 + [H]", "bond_dissociation_enthalpy_kj_per_mol": 329}
{"substituent": "methyl", "molecule": "CC(N)c1ccccc1", "product": "C[C](N)c1ccccc1 + [H]", "bond_dissociation_enthalpy_kj_per_mol": 338}
{"substituent": "mercapto", "molecule": "NC(S)c1ccccc1", "product": "N[C](S)c1ccccc1 + [H]", "bond_dissociation_enthalpy_kj_per_mol": 333}
{"substituent": "fluoromethyl", "molecule": "NC(CF)c1ccccc1", "product": "N[C](CF)c1ccccc1 + [H]", "bond_dissociation_enthalpy_kj_per_mol": 346}
{"substituent": "carboxy", "molecule": "NC(C(=O)O)c1ccccc1", "product": "N[C](C(=O)O)c1ccccc1 + [H]", "bond_dissociation_enthalpy_kj_per_mol": 308}

{"substituent": "chloro", "molecule": "O=CCOc1cccc(Cl)c1", "product": "O=CCOc1[c]ccc(Cl)c1 + [H]", "bond_dissociation_enthalpy_kj_per_mol": 474}
{"substituent": "H", "molecule": "O=CCOc1ccccc1", "product": "O=CCOc1[c]cccc1 + [H]", "bond_dissociation_enthalpy_kj_per_mol": 470}
{"substituent": "mercapto", "molecule": "O=CCOc1cccc(S)c1", "product": "O=CCOc1[c]ccc(S)c1 + [H]", "bond_dissociation_enthalpy_kj_per_mol": 474}
{"substituent": "ethyl", "molecule": "CCc1cccc(OCC=O)c1", "product": "CCc1cc[c]c(OCC=O)c1 + [H]", "bond_dissociation_enthalpy_kj_per_mol": 472}
{"substituent": "hydroxymethyl", "molecule": "O=CCOc1cccc(CO)c1", "product": "O=CCOc1[c]ccc(CO)c1 + [H]", "bond_dissociation_enthalpy_kj_per_mol": 474}

Loss of hydrogen from the alcohol:

{"substituent": "H", "molecule": "CC(=O)NCCO", "product": "CC(=O)NCC=O + [H][H]", "reaction_enthalpy_kj_per_mol": 76}
{"substituent": "cyanomethyl", "molecule": "CC(=O)NCC(O)CC#N", "product": "CC(=O)NCC(=O)CC#N + [H][H]", "reaction_enthalpy_kj_per_mol": 87}
{"substituent": "amino", "molecule": "CC(=O)NCC(N)O", "product": "CC(=O)NCC(N)=O + [H][H]", "reaction_enthalpy_kj_per_mol": 11}
{"substituent": "trimethylsilyl", "molecule": "CC(=O)NCC(O)[Si](C)(C)C", "product": "CC(=O)NCC(=O)[Si](C)(C)C + [H][H]", "reaction_enthalpy_kj_per_mol": 73}
{"substituent": "chloromethyl", "molecule": "CC(=O)NCC(O)CCl", "product": "CC(=O)NCC(=O)CCl + [H][H]", "reaction_enthalpy_kj_per_mol": 87}